Electron affinities of radicals, computed (gas phase, 298.15 K, from a machine-learned potential, ±0.02 eV)

radical	anion	electron affinity (eV)
C=CCS[CH]S(C)(=O)=O	C=CCS[CH-]S(C)(=O)=O	2.374
[CH2]S(=O)(=O)CSCC=C	C=CCSCS([CH2-])(=O)=O	2.419
[S]C1CCN(Br)C1	[S-]C1CCN(Br)C1	2.464